**Computed conformers (gas phase, atoms numbered as in the SMILES, hydrogens last, machine-learned potential, ±0.4 kJ/mol)**

CNCNc1cc[nH]c1[C@@H](NN)C(=O)OCC#N

conformer: shape, ΔE (kJ/mol)
- 1: C1-N2-C3-N4 177°; N2-C3-N4-C5 59°; C3-N4-C5-C6 17°; N8-C9-C10-N11 111°; C9-C10-N11-N12 172°; hydrogen bond N4-H···O14 2.16 Å, 0.0
- 2: C1-N2-C3-N4 177°; N2-C3-N4-C5 58°; C3-N4-C5-C6 19°; N8-C9-C10-N11 112°; C9-C10-N11-N12 -56°; hydrogen bond N4-H···O14 2.15 Å, 5.2
- 3: C1-N2-C3-N4 171°; N2-C3-N4-C5 70°; C3-N4-C5-C6 83°; N8-C9-C10-N11 179°; C9-C10-N11-N12 -71°; hydrogen bond N11-H···N2 2.16 Å, 7.8
- 4: C1-N2-C3-N4 176°; N2-C3-N4-C5 -176°; C3-N4-C5-C6 2°; N8-C9-C10-N11 86°; C9-C10-N11-N12 48°; hydrogen bond N2-H···N18 2.28 Å, 11.4
- 5: C1-N2-C3-N4 69°; N2-C3-N4-C5 159°; C3-N4-C5-C6 87°; N8-C9-C10-N11 128°; C9-C10-N11-N12 -60°, 14.7

c1ccc(CCc2cc3ccccc3cn2)cc1

- 1: C3-C4-C5-C6 94°; C4-C5-C6-C7 -62°; C5-C6-C7-C8 106°, 0.0
- 2: C3-C4-C5-C6 -96°; C4-C5-C6-C7 62°; C5-C6-C7-C8 -108°, 0.1
- 3: C3-C4-C5-C6 89°; C4-C5-C6-C7 -63°; C5-C6-C7-C8 106°, 0.1
- 4: C3-C4-C5-C6 -84°; C4-C5-C6-C7 178°; C5-C6-C7-C8 114°, 4.3

CSC1CCN(Cl)CC1

- 1: C1-S2-C3-C4 -74°; S2 on C3 axial; Cl7 on N6 equatorial, 0.0
- 2: C1-S2-C3-C4 -169°; S2 on C3 equatorial; Cl7 on N6 axial, 3.6
- 3: C1-S2-C3-C4 64°; S2 on C3 equatorial; Cl7 on N6 axial, 4.3
- 4: C1-S2-C3-C4 87°; S2 on C3 axial; Cl7 on N6 equatorial, 17.9
- 5: C1-S2-C3-C4 71°, 26.8

C#CCOc1ncc(O)c2c1[C@@H](C(F)(F)F)C2

- 1: C2-C3-O4-C5 -76°; C3-O4-C5-N6 -6°; C7-C8-O9-H22 0°; C11-C12-C13-F14 168°, 0.0
- 2: C2-C3-O4-C5 179°; C3-O4-C5-N6 1°; C7-C8-O9-H22 0°; C11-C12-C13-F14 48°, 0.4
- 3: C2-C3-O4-C5 74°; C3-O4-C5-N6 8°; C7-C8-O9-H22 -2°; C11-C12-C13-F14 48°, 0.6
- 4: C2-C3-O4-C5 74°; C3-O4-C5-N6 8°; C7-C8-O9-H22 -177°; C11-C12-C13-F14 168°, 2.8

CN[C@@]1(CN)O[C@@H](SC)O[C@@H]1OC

- 1: C1-N2-C3-C4 -66°; N2-C3-C4-N5 -59°; C3-C4-N5-H20 46°; O6-C7-S8-C9 -64°; O10-C11-O12-C13 66°, 0.0
- 2: C1-N2-C3-C4 -169°; N2-C3-C4-N5 56°; C3-C4-N5-H20 -171°; O6-C7-S8-C9 -173°; O10-C11-O12-C13 68°; hydrogen bond N2-H···N5 2.23 Å, 5.0
- 3: C1-N2-C3-C4 -62°; N2-C3-C4-N5 -59°; C3-C4-N5-H20 -83°; O6-C7-S8-C9 65°; O10-C11-O12-C13 65°, 7.5
- 4: C1-N2-C3-C4 -174°; N2-C3-C4-N5 164°; C3-C4-N5-H20 62°; O6-C7-S8-C9 -173°; O10-C11-O12-C13 69°; hydrogen bond N5-H···O12 2.23 Å, 9.3

CN[C@@]1(CN)O[C@H](SC)O[C@H]1OC

- 1: C1-N2-C3-C4 -69°; N2-C3-C4-N5 -57°; C3-C4-N5-H20 175°; O6-C7-S8-C9 -58°; O10-C11-O12-C13 -71°, 0.0
- 2: C1-N2-C3-C4 63°; N2-C3-C4-N5 60°; C3-C4-N5-H20 -56°; O6-C7-S8-C9 -61°; O10-C11-O12-C13 -67°, 15.2
- 3: C1-N2-C3-C4 -45°; N2-C3-C4-N5 -58°; C3-C4-N5-H20 59°; O6-C7-S8-C9 -58°; O10-C11-O12-C13 -64°, 16.9
- 4: C1-N2-C3-C4 -72°; N2-C3-C4-N5 -58°; C3-C4-N5-H20 41°; O6-C7-S8-C9 179°; O10-C11-O12-C13 -68°, 17.3
- 5: C1-N2-C3-C4 -173°; N2-C3-C4-N5 60°; C3-C4-N5-H20 -50°; O6-C7-S8-C9 177°; O10-C11-O12-C13 -72°, 18.9